Geometry, computed (isolated molecules, Å, at the energy minimum)

21
C8H12S
C -0.27 -1.87 0.86
C -0.81 0.82 -1.76
C -0.19 0.20 -0.53
S -0.05 -1.06 2.40
H -0.19 0.81 0.37
C 1.15 3.18 -1.57
H 1.82 4.00 -1.35
C -0.87 -2.25 3.48
H -1.92 -2.32 3.25
H 0.16 3.44 -1.92
C 1.53 1.92 -1.42
H -0.74 -1.89 4.50
C -0.29 -1.25 -0.32
C 0.68 0.73 -1.66
H 2.54 1.71 -1.08
H -0.37 -1.87 -1.21
H -1.27 1.79 -1.63
H -0.35 -2.95 0.92
H -1.31 0.16 -2.44
H -0.39 -3.23 3.39
H 1.15 -0.05 -2.25

Structure: C=C[C@@H]1C[C@H]1/C=C\SC

30
C14H16
C 1.82 0.23 1.09
H -5.97 0.46 -0.67
C -3.49 0.98 0.51
H 1.08 0.37 1.87
H 6.26 0.06 0.09
C -3.51 -0.48 0.20
H -4.28 -2.05 -1.11
C 0.04 0.35 -0.68
H 4.52 -0.19 -1.62
H -0.94 0.09 1.17
H -2.53 0.62 -1.45
C -5.68 -0.50 -1.06
C -1.05 0.27 0.10
C 3.15 0.09 1.45
H 3.43 0.11 2.50
H 5.80 -1.31 1.09
C 4.15 -0.07 0.48
C -4.53 -1.07 -0.70
H 5.82 0.31 1.78
C -2.42 0.40 -0.39
C 2.43 0.07 -1.21
H -3.19 1.28 1.50
H -3.16 -1.13 0.99
H -6.35 -0.99 -1.74
H 2.16 0.07 -2.26
C 5.59 -0.26 0.88
H -4.23 1.62 0.05
C 1.43 0.22 -0.25
H -0.11 0.50 -1.75
C 3.77 -0.08 -0.85

Structure: C=C[C@@H]1C[C@H]1/C=C/c1ccc(C)cc1

30
C14H16
H 2.36 0.10 -3.70
H 1.86 -2.10 2.41
H -0.31 3.75 -2.37
H 1.53 2.05 -2.40
H 3.09 -0.54 0.88
H 3.21 -0.00 -1.40
C 0.82 1.27 -2.60
H 0.64 -0.42 -4.04
C 2.16 -0.43 0.34
H -0.26 0.84 0.14
C 0.95 -1.55 2.20
H -2.35 -1.68 4.53
C -0.18 -1.76 2.97
H 0.20 -0.60 -1.60
C -1.36 -1.07 2.72
H -2.26 0.45 1.50
H -1.29 0.92 -3.01
H -0.15 -2.48 3.78
C -1.00 2.95 -2.61
H -3.19 -0.41 3.64
C 1.09 -0.06 -1.89
C -0.58 1.70 -2.76
C 0.94 -0.64 1.14
C 1.33 0.08 -3.37
C 2.23 -0.15 -0.97
C -2.60 -1.32 3.54
C -1.37 -0.13 1.69
H -2.04 3.21 -2.73
C -0.24 0.09 0.91
H -3.23 -2.07 3.06

Structure: C=C[C@@H]1C[C@H]1/C=C\c1ccc(C)cc1

31
C14H16O
H 0.17 -4.70 0.85
O 0.30 5.15 1.00
H -2.06 4.02 0.21
C 0.58 -4.55 -1.93
C 1.08 2.95 0.93
H 0.61 -4.17 -2.94
H 2.04 3.35 1.24
H -1.12 6.06 -0.21
C 0.02 3.84 0.75
C 0.33 -1.33 0.10
C -0.57 -0.34 0.04
H 1.49 -3.53 1.29
C 0.12 -5.78 -1.72
H 1.36 -1.11 0.36
H 0.09 -6.22 -0.73
C -1.38 1.99 0.13
C 0.01 -2.73 -0.17
H -2.35 1.62 -0.18
C -0.33 1.09 0.30
H 1.75 0.94 0.85
H -1.59 -0.59 -0.23
H -1.60 5.85 1.49
H -1.02 -2.94 -0.43
H -0.36 7.05 1.06
H -0.22 -6.39 -2.54
C 1.04 -3.61 -0.88
C 0.91 1.60 0.71
C 0.74 -3.83 0.57
C -0.76 6.07 0.82
H 1.97 -3.10 -1.10
C -1.22 3.36 0.35

Structure: C=C[C@@H]1C[C@H]1/C=C/c1ccc(OC)cc1

14
C5H8O
C 0.61 1.57 1.63
H -1.03 1.26 0.37
O -1.74 -1.21 -0.34
C -0.37 -1.29 -0.59
C 0.17 -0.33 -1.59
H 0.92 -0.67 -2.28
C 0.54 -0.17 -0.12
H -1.88 -1.38 0.59
C -0.03 0.95 0.64
H -0.55 0.38 -1.98
H 0.15 2.39 2.16
H 1.54 -0.47 0.15
H 0.04 -2.30 -0.58
H 1.61 1.28 1.93

Structure: C=C[C@@H]1C[C@@H]1O